Calculated positions (Å) and forces (eV/Å, ±0.009), distorted molecules. Atoms in the order of the SMILES, hydrogens last

ClC/C=C\[C@H]1C[C@@H]1c1cccs1

Energy above the relaxed shape: 0.579 eV

atom x y z Fx Fy Fz
Cl1 3.392 0.328 3.209 -0.149 -0.055 -0.069
C2 3.047 -0.225 1.524 1.594 -1.038 -0.169
C3 2.975 0.918 0.596 -5.564 -1.389 0.418
C4 1.778 1.367 0.086 2.224 -0.179 -0.145
C5 0.439 0.818 0.279 1.056 -1.116 1.726
C6 -0.713 1.728 0.209 -2.666 1.030 2.191
C7 -0.550 0.726 -0.826 1.412 0.838 -2.979
C8 -1.397 -0.426 -0.987 -1.129 -1.490 0.065
C9 -2.707 -0.597 -0.586 0.174 2.591 0.692
C10 -3.249 -1.844 -0.834 1.486 -1.115 -0.742
C11 -2.331 -2.681 -1.427 -0.721 -0.827 -0.174
S12 -0.842 -1.925 -1.682 0.398 0.658 0.077
H13 3.919 -0.884 1.266 -0.763 0.624 0.263
H14 2.179 -0.868 1.543 -0.250 0.184 0.119
H15 3.817 1.393 0.371 3.327 1.937 -0.866
H16 1.878 2.224 -0.584 -0.293 -0.124 0.069
H17 0.361 0.000 1.008 -0.012 0.468 -0.304
H18 -1.570 1.583 0.933 1.238 0.081 -0.792
H19 -0.550 2.773 0.003 0.140 0.012 -0.252
H20 -0.127 1.155 -1.768 -0.507 -0.535 0.646
H21 -3.260 0.252 -0.123 0.457 -0.863 -0.390
H22 -4.204 -2.160 -0.578 -1.543 -0.362 0.352
H23 -2.479 -3.717 -1.760 0.091 0.671 0.263

C#C[C@H]1CC[C@@H](Cc2ccccc2)C1=O

Energy above the relaxed shape: 0.151 eV

atom x y z Fx Fy Fz
C1 -1.269 0.630 2.427 -0.020 -0.105 -0.054
C2 -1.440 -0.419 1.856 0.015 0.086 0.046
C3 -1.603 -1.652 1.091 -0.012 0.019 0.012
C4 -2.496 -1.436 -0.140 -0.002 -0.012 -0.024
C5 -1.552 -0.779 -1.153 0.010 0.020 0.014
C6 -0.248 -1.563 -1.001 -0.011 0.015 0.019
C7 1.053 -0.873 -1.426 0.010 -0.022 -0.012
C8 1.311 0.425 -0.708 -0.004 0.001 -0.001
C9 0.877 1.637 -1.246 0.008 0.051 0.036
C10 1.081 2.834 -0.568 0.016 -0.147 -0.020
C11 1.731 2.833 0.662 -0.579 -3.149 -1.812
C12 2.175 1.632 1.204 -0.040 -0.062 -0.088
C13 1.966 0.438 0.524 0.029 -0.030 0.035
C14 -0.240 -1.999 0.462 -0.020 0.022 -0.053
O15 0.669 -2.546 1.027 0.035 -0.022 0.030
H16 -1.118 1.546 2.941 0.007 0.018 0.008
H17 -1.927 -2.461 1.743 -0.002 -0.010 0.007
H18 -3.372 -0.832 0.085 0.003 0.002 0.005
H19 -2.831 -2.406 -0.512 0.003 0.004 0.006
H20 -1.393 0.264 -0.875 -0.003 -0.021 -0.008
H21 -1.940 -0.807 -2.170 -0.004 -0.001 0.001
H22 -0.333 -2.498 -1.567 0.002 -0.013 -0.011
H23 1.014 -0.696 -2.502 0.000 0.005 0.006
H24 1.875 -1.565 -1.239 -0.008 0.007 0.006
H25 0.379 1.644 -2.207 -0.014 -0.007 -0.032
H26 0.741 3.763 -1.002 -0.008 0.028 -0.002
H27 1.883 3.689 1.146 0.591 3.303 1.877
H28 2.687 1.624 2.156 0.012 0.003 0.025
H29 2.309 -0.496 0.952 -0.011 0.015 -0.014